Bond strengths of CN=C(CC1CO1)OC, computed (isolated molecules, 298.15 K, ±0.5 kcal/mol)

bond  radicals formed           bond dissociation enthalpy (kcal/mol)
C-H   CN=C(CC1[CH]O1)OC + [H]   103.7
C-H   CN=C(C[C]1CO1)OC + [H]    102.3
C-H   [CH2]OC(CC1CO1)=NC + [H]  98.8
C-O   CN=[C]CC1CO1 + C[O]       95.2
C-H   CN=C([CH]C1CO1)OC + [H]   92.3
C-C   CN=[C]OC + [CH2]C1CO1     90.8
C-H   [CH2]N=C(CC1CO1)OC + [H]  89.6
C-C   [CH2]C(=NC)OC + [CH]1CO1  88.8
C-N   [CH3] + COC(=[N])CC1CO1   79.2
C-O   CN=C([O])CC1CO1 + [CH3]   71.9